Calculated acidities (gas phase, 298.15 K, ±2 kJ/mol):

NS(=O)(=O)C1CCCC(C(=O)Nc2ncns2)S1:

| ion formed | atom | deprotonation enthalpy (kJ/mol) |
| --- | --- | --- |
| NS(=O)(=O)C1CCCC(C(=O)[N-]c2ncns2)S1 | N | 1357.5 |
| [NH-]S(=O)(=O)C1CCCC(C(=O)Nc2ncns2)S1 | N | 1378.4 |
| NS(=O)(=O)C1CCC[C-](C(=O)Nc2ncns2)S1 | C | 1398.6 |
| NS(=O)(=O)[C-]1CCCC(C(=O)Nc2ncns2)S1 | C | 1441.3 |

NS(=O)(=O)C1CCCC(NO)CNC1:

| ion formed | atom | deprotonation enthalpy (kJ/mol) |
| --- | --- | --- |
| [NH-]S(=O)(=O)C1CCCC(NO)CNC1 | N | 1431.7 |
| NS(=O)(=O)[C-]1CCCC(NO)CNC1 | C | 1521.7 |
| NS(=O)(=O)C1CCCC(N[O-])CNC1 | O | 1536.4 |
| NS(=O)(=O)C1CCCC(NO)C[N-]C1 | N | 1569.9 |
| NS(=O)(=O)C1CCCC([N-]O)CNC1 | N | 1585.7 |

NS(=O)(=O)C1CCCC1:

| ion formed | atom | deprotonation enthalpy (kJ/mol) |
| --- | --- | --- |
| [NH-]S(=O)(=O)C1CCCC1 | N | 1446.0 |

NS(=O)(=O)C1CCCC2CC21:

| ion formed | atom | deprotonation enthalpy (kJ/mol) |
| --- | --- | --- |
| [NH-]S(=O)(=O)C1CCCC2CC21 | N | 1446.3 |
| NS(=O)(=O)[C-]1CCCC2CC12 | C | 1548.4 |

NS(=O)(=O)C1CCCC2OCSCC21:

| ion formed | atom | deprotonation enthalpy (kJ/mol) |
| --- | --- | --- |
| [NH-]S(=O)(=O)C1CCCC2OCSCC21 | N | 1419.9 |
| NS(=O)(=O)[C-]1CCCC2OCSCC12 | C | 1517.7 |